Isomers of C10H10N6O3 (computed, isolated molecules, 298.15 K, from a machine-learned potential, ±3 kJ/mol):

isomer,ΔH relative to the lowest isomer listed (kJ/mol)
CCOc1ccc(/N=N/c2nnc[nH]2)cc1[N+](=O)[O-],418.4
CNc1c([N+](=O)[O-])ccnc1[C@@H](O)c1cncnn1,361.6
C=Cc1nccc(O[C@@H](n2cncn2)[N+](=O)[O-])c1N,342.6
COCn1nnc(Oc2cc3oncc3c(C)n2)n1,258.5
C=CN[C@@H](C(N)=O)c1ncnc(C[N+](=O)[O-])c1C#N,239.0
CC(=O)Nc1cccc(NC(=O)Nc2nnno2)c1,0.0